**Bond dissociation enthalpy by substituent (calculated, gas phase, 298.15 K, machine-learned potential, ±0.6 kcal/mol)**

{"substituent": "fluoromethyl", "molecule": "CC(C)CC#CCF", "product": "CC(C)[CH]C#CCF + [H]", "bond_dissociation_enthalpy_kcal_per_mol": 89.4}
{"substituent": "benzyl", "molecule": "CC(C)CC#CCc1ccccc1", "product": "CC(C)[CH]C#CCc1ccccc1 + [H]", "bond_dissociation_enthalpy_kcal_per_mol": 89.5}
{"substituent": "H", "molecule": "C#CCC(C)C", "product": "C#C[CH]C(C)C + [H]", "bond_dissociation_enthalpy_kcal_per_mol": 89.6}
{"substituent": "2-oxopropyl", "molecule": "CC(=O)CC#CCC(C)C", "product": "CC(=O)CC#C[CH]C(C)C + [H]", "bond_dissociation_enthalpy_kcal_per_mol": 89.7}
{"substituent": "difluoromethyl", "molecule": "CC(C)CC#CC(F)F", "product": "CC(C)[CH]C#CC(F)F + [H]", "bond_dissociation_enthalpy_kcal_per_mol": 90.1}

{"substituent": "methylthio", "molecule": "CCc1cccc(CCSC)c1", "product": "CCc1[c]c(CCSC)ccc1 + [H]", "bond_dissociation_enthalpy_kcal_per_mol": 112.2}
{"substituent": "dimethylamino", "molecule": "CCc1cccc(CCN(C)C)c1", "product": "CCc1[c]c(CCN(C)C)ccc1 + [H]", "bond_dissociation_enthalpy_kcal_per_mol": 112.4}
{"substituent": "vinyl", "molecule": "C=CCCc1cccc(CC)c1", "product": "C=CCCc1[c]c(CC)ccc1 + [H]", "bond_dissociation_enthalpy_kcal_per_mol": 112.4}
{"substituent": "carbamoyl", "molecule": "CCc1cccc(CCC(N)=O)c1", "product": "CCc1[c]c(CCC(N)=O)ccc1 + [H]", "bond_dissociation_enthalpy_kcal_per_mol": 112.5}
{"substituent": "acetoxy", "molecule": "CCc1cccc(CCOC(C)=O)c1", "product": "CCc1[c]c(CCOC(C)=O)ccc1 + [H]", "bond_dissociation_enthalpy_kcal_per_mol": 112.5}

{"substituent": "ethyl", "molecule": "CCC(O)(C#N)C[Si](C)(C)C", "product": "CC[C](O)C#N + [CH2][Si](C)(C)C", "bond_dissociation_enthalpy_kcal_per_mol": 75.7}
{"substituent": "H", "molecule": "C[Si](C)(C)CC(O)C#N", "product": "[CH2][Si](C)(C)C + N#C[CH]O", "bond_dissociation_enthalpy_kcal_per_mol": 76.5}
{"substituent": "allyl", "molecule": "C=CCC(O)(C#N)C[Si](C)(C)C", "product": "C=CC[C](O)C#N + [CH2][Si](C)(C)C", "bond_dissociation_enthalpy_kcal_per_mol": 77.4}
{"substituent": "methoxymethyl", "molecule": "COCC(O)(C#N)C[Si](C)(C)C", "product": "COC[C](O)C#N + [CH2][Si](C)(C)C", "bond_dissociation_enthalpy_kcal_per_mol": 77.5}
{"substituent": "acetoxy", "molecule": "CC(=O)OC(O)(C#N)C[Si](C)(C)C", "product": "CC(=O)O[C](O)C#N + [CH2][Si](C)(C)C", "bond_dissociation_enthalpy_kcal_per_mol": 83.9}